A distorted molecule: calculated positions (Å), relaxed positions (Å), forces (eV/Å, ±0.009) and work on the way back, half of force times distance (eV); atoms in the order of the SMILES, hydrogens last

**O=[N+]([O-])c1ccc(/C=C\[C@H]2C[C@@H]2[SiH3])cc1**

{"atoms": ["O", "N", "O", "C", "C", "C", "C", "C", "C", "C", "C", "C", "Si", "C", "C", "H", "H", "H", "H", "H", "H", "H", "H", "H", "H", "H", "H", "H"],
 "positions": [[4.778, 1.473, 0.377], [4.071, 1.834, 1.394], [4.528, 2.258, 2.363], [2.669, 1.652, 1.206], [1.728, 1.903, 2.285], [0.417, 1.798, 2.195], [-0.121, 1.258, 0.974], [-1.515, 1.024, 0.849], [-2.196, 0.027, 0.267], [-1.565, -1.211, -0.281], [-2.443, -2.397, -0.552], [-2.067, -1.664, -1.762], [-0.762, -2.268, -2.797], [0.776, 0.867, -0.005], [2.108, 1.109, 0.026], [2.264, 2.354, 3.175], [-0.245, 2.111, 2.963], [-2.239, 1.834, 1.318], [-3.314, 0.019, 0.283], [-0.617, -1.394, 0.017], [-3.558, -2.252, -0.299], [-2.099, -3.326, -0.407], [-2.79, -0.959, -2.16], [-1.372, -3.076, -3.967], [0.084, -1.145, -3.425], [0.144, -3.113, -2.108], [0.348, 0.531, -0.97], [2.805, 0.816, -0.833]],
 "relaxed_positions": [[4.771, 1.488, 0.377], [4.071, 1.8, 1.329], [4.488, 2.268, 2.378], [2.624, 1.596, 1.205], [1.803, 1.957, 2.263], [0.436, 1.767, 2.132], [-0.111, 1.208, 0.971], [-1.568, 1.036, 0.872], [-2.216, 0.014, 0.292], [-1.616, -1.191, -0.3], [-2.487, -2.387, -0.54], [-2.021, -1.575, -1.723], [-0.721, -2.241, -2.858], [0.75, 0.873, -0.081], [2.12, 1.062, 0.03], [2.236, 2.378, 3.155], [-0.221, 2.046, 2.945], [-2.163, 1.814, 1.334], [-3.3, 0.052, 0.277], [-0.59, -1.395, -0.025], [-3.527, -2.306, -0.26], [-2.048, -3.362, -0.384], [-2.774, -0.927, -2.154], [-1.314, -3.025, -3.96], [0.083, -1.144, -3.436], [0.164, -3.113, -2.057], [0.341, 0.489, -1.005], [2.792, 0.815, -0.777]],
 "forces": [[-1.21, 0.656, 1.733], [0.382, -2.569, -6.516], [1.457, 1.935, 4.511], [-3.728, -0.886, 0.345], [6.065, 1.778, 0.862], [-2.529, -0.903, -2.24], [1.403, -0.111, 1.576], [-3.755, 2.146, 0.904], [-0.188, -1.284, -0.24], [-3.997, 0.604, -1.568], [-3.992, 3.274, 0.644], [0.421, 1.614, 1.386], [0.587, 0.264, -3.286], [-1.857, 0.014, -2.049], [3.799, -0.032, -0.099], [-1.052, -0.668, -0.822], [-0.347, 0.102, 0.598], [1.767, -1.529, -0.801], [1.101, 0.215, -0.054], [2.881, -0.587, 0.47], [1.905, -0.448, -0.076], [1.278, -3.189, 0.595], [0.031, -0.147, 0.019], [0.472, 0.508, 0.738], [-0.599, -0.612, 0.419], [0.63, -0.717, 0.802], [0.317, -0.016, 0.771], [-1.243, 0.591, 1.379]],
 "work": [[0.009], [0.255], [0.014], [0.109], [0.266], [0.061], [0.007], [0.123], [0.007], [0.123], [0.108], [0.109], [0.116], [0.102], [0.023], [0.015], [-0.013], [0.076], [0.011], [0.029], [0.04], [0.097], [-0.002], [0.029], [-0.002], [0.027], [-0.014], [0.046]]}

Sum of the work: 1.772 eV. Energy above the relaxed shape: 1.780 eV